Bond dissociation enthalpies of CNNc1nnon1 (computed, isolated molecules, 298.15 K, some bonds left out, from a machine-learned potential, ±0.5 kcal/mol):

bond: radicals formed | bond dissociation enthalpy (kcal/mol)
- C-H: [CH2]NNc1nnon1 + hydrogen atom, [H] | 93.9
- C-N: CN[NH] + [c]1nnon1 | 93.1
- N-H: C[N]Nc1nnon1 + hydrogen atom, [H] | 80.3
- N-H: CN[N]c1nnon1 + hydrogen atom, [H] | 72.2
- C-N: methyl radical, [CH3] + [NH]Nc1nnon1 | 64.8